Calculated acidities of C=Cc1nc(C(C)(C)C)c[nH]1 (gas phase, 298.15 K, ±2 kJ/mol):

ion formed	atom	deprotonation enthalpy (kJ/mol)
C=Cc1nc(C(C)(C)C)c[n-]1	N	1441.6